## Geometry (computed, isolated molecules, Å, at the energy minimum)

25
C10H11NO3
C -1.592 1.074 0.307
H 0.949 -3.203 -0.825
C -0.839 0.699 2.574
C 1.776 0.517 -1.242
O 0.759 0.812 0.863
H -3.708 1.261 0.056
H -1.371 1.193 -0.743
C -2.908 1.104 0.766
C 1.081 1.279 -0.397
C 2.150 -0.905 -0.945
H -0.017 0.550 3.260
C -2.153 0.725 3.013
H -4.219 0.955 2.458
N 1.201 -2.989 -1.770
H 1.692 -1.218 -0.011
H 3.235 -0.974 -0.836
C -3.196 0.930 2.112
H 0.933 -3.614 -2.508
C -0.563 0.875 1.220
O 2.236 1.048 -2.404
H 0.820 2.304 -0.621
H -2.365 0.590 4.065
C 1.776 -1.814 -2.098
O 2.009 -1.506 -3.260
H 2.313 0.309 -3.033
SMILES: NC(=O)C/C(O)=C\Oc1ccccc1

27
C11H10F3NO2
C 1.537 0.219 -1.200
F -3.895 -2.528 0.601
F -2.553 -4.079 1.248
F -3.237 -4.024 -0.795
H 1.092 -1.001 1.218
O 2.146 4.012 0.449
H -0.082 4.686 1.310
H 3.071 2.829 -0.551
C 1.264 3.250 0.822
H -0.421 -0.671 -2.769
O 3.070 1.953 -0.978
H 1.995 0.048 -2.166
N 0.082 3.696 1.293
H 0.527 1.230 1.045
C -2.833 -3.262 0.227
H 2.173 1.529 1.612
H -0.657 3.068 1.538
C 0.446 -0.678 -0.806
C -1.555 -1.902 -1.437
C -0.506 -1.057 -1.762
H -0.789 -2.472 1.813
C 1.455 1.745 0.815
C -1.668 -2.398 -0.141
C -0.720 -2.059 0.817
C 0.331 -1.216 0.481
H -2.282 -2.179 -2.186
C 2.010 1.262 -0.499
SMILES: NC(=O)C/C(O)=C\c1ccc(C(F)(F)F)cc1

21
C8H9NO2S
C 1.191 0.108 -1.826
C -0.183 0.888 0.102
H -3.613 -0.559 3.010
C -1.192 0.801 1.140
O -0.445 -1.303 -0.729
H 1.675 1.074 -1.701
C -2.669 1.378 3.055
H 0.142 -1.927 -1.193
N 3.496 -0.688 -1.911
H 0.695 0.098 -2.801
C -2.040 -0.223 1.494
H 4.182 -1.421 -1.917
C 0.160 -0.094 -0.749
H 3.793 0.266 -1.858
C 2.192 -1.028 -1.856
H -2.050 -1.170 0.982
H 0.334 1.831 -0.007
S -1.444 2.171 2.163
H -3.164 1.882 3.867
O 1.822 -2.195 -1.852
C -2.881 0.111 2.588
SMILES: NC(=O)C/C(O)=C/c1cccs1

15
C4H6F3NO
H -1.812 0.578 2.352
F 2.020 1.746 -1.394
H -1.864 -1.331 1.058
N -1.083 0.582 1.659
C -1.059 -0.619 0.909
H 1.324 0.524 0.767
H -0.827 -2.545 -0.575
O -0.024 -2.037 -0.716
F -0.089 1.834 -0.961
C -0.070 -0.906 0.058
H 1.978 -0.633 -0.419
C 0.924 0.994 -1.242
F 0.653 0.440 -2.424
C 1.116 -0.027 -0.150
H -1.188 1.400 1.079
SMILES: N/C=C(/O)CC(F)(F)F

15
C4H6F3NO
H -0.304 1.871 0.204
C -1.944 0.765 -0.502
C 0.186 -0.184 0.433
C 1.388 -0.113 -0.149
F -2.766 1.823 -0.435
C -0.796 0.937 0.465
N 2.212 -1.284 -0.102
H -1.225 1.028 1.461
H 2.345 -1.679 -1.023
H 1.710 0.794 -0.642
O -0.238 -1.304 1.061
F -1.519 0.677 -1.767
H 3.127 -1.081 0.274
F -2.675 -0.320 -0.250
H 0.499 -1.930 0.972
SMILES: N/C=C(\O)CC(F)(F)F

14
C4H7NO2
H -0.249 1.188 1.461
H -3.163 0.416 -0.480
C -2.162 0.611 -0.058
N 2.596 -0.263 -0.120
C 1.279 -0.499 -0.521
H -1.243 -0.976 -1.124
H 1.146 -1.066 -1.430
C 0.216 -0.159 0.213
H 3.208 -0.007 -0.877
O 0.414 0.487 1.415
O -1.920 1.683 0.451
H 2.645 0.407 0.632
H -1.579 -1.290 0.565
C -1.188 -0.532 -0.128
SMILES: N/C=C(\O)CC=O